Geometry (computed, gas phase, Å, at the energy minimum)

36
C14H17FN4
C -4.1879 1.8853 -1.4505
H -1.0762 -3.0996 3.2332
C 1.7299 0.5918 0.2697
C -3.0056 1.4583 -0.8671
C -0.5602 1.3547 -0.8958
H 1.7110 -2.9773 -2.4425
N -1.7216 2.4884 -2.6260
H -2.7839 3.4587 -4.0849
H -0.6707 -1.9949 1.2143
H 0.4759 -2.9908 3.7077
H 1.2756 1.9681 1.9217
N 0.8398 -0.0585 2.2800
N 2.8870 1.1410 -0.4287
H -5.1394 1.6522 -0.9942
H -5.0164 2.9747 -3.1194
C -4.1234 2.6183 -2.6280
C 1.3482 -1.7039 -0.8029
C 1.8706 -0.9514 0.3760
C 2.1173 -2.4623 -1.5840
C -1.7948 1.7816 -1.4873
H 2.7436 2.1309 -0.5915
H 2.7292 0.9531 2.1353
F 2.3275 -1.8481 2.5318
H 0.5572 -3.2650 1.3350
H 2.9427 0.7161 -1.3481
C 0.4542 0.9794 -0.3550
H 0.2959 -1.5890 -1.0366
N -0.2513 -2.5191 3.1872
H 2.9402 -1.1408 0.4714
C 0.1742 -2.3522 1.8013
H 0.6493 -0.0762 3.2692
C 1.2549 -1.2971 1.7506
C -2.8716 2.8893 -3.1686
H -2.9977 0.8897 0.0509
H 3.1727 -2.5871 -1.3786
C 1.7036 0.9818 1.7544
SMILES: C=C[C@@H]1[C@](F)(CN)NC[C@]1(N)C#Cc1ccccn1